## Bond lengths and angles (computed, isolated molecules, atoms numbered as in the SMILES, hydrogens last)

### COc1conc1F

| bond | length (Å) |
| --- | --- |
| C1-O2 | 1.420 |
| O2-C3 | 1.341 |
| C3:C4 | 1.357 |
| C4:O5 | 1.354 |
| O5:N6 | 1.386 |
| N6:C7 | 1.297 |
| C7-F8 | 1.312 |
| C7:C3 | 1.421 |
| C1-H9 | 1.091 |
| C1-H10 | 1.091 |
| C1-H11 | 1.083 |
| C4-H12 | 1.074 |

| angle | value (degrees) |
| --- | --- |
| C1-O2-C3 | 113.2 |
| O2-C3-C4 | 133.1 |
| O2-C3-C7 | 124.3 |
| C4-C3-C7 | 102.6 |
| C3-C4-O5 | 109.7 |
| C4-O5-N6 | 109.5 |
| O5-N6-C7 | 104.7 |
| N6-C7-F8 | 121.0 |
| N6-C7-C3 | 113.5 |
| F8-C7-C3 | 125.5 |

### COc1conn1

| bond | length (Å) |
| --- | --- |
| C1-O2 | 1.429 |
| O2-C3 | 1.335 |
| C3:C4 | 1.357 |
| C4:O5 | 1.340 |
| O5:N6 | 1.401 |
| N6:N7 | 1.267 |
| N7:C3 | 1.367 |
| C1-H8 | 1.088 |
| C1-H9 | 1.083 |
| C1-H10 | 1.088 |
| C4-H11 | 1.072 |

| angle | value (degrees) |
| --- | --- |
| C1-O2-C3 | 114.9 |
| O2-C3-C4 | 128.4 |
| O2-C3-N7 | 124.2 |
| C4-C3-N7 | 107.3 |
| C3-C4-O5 | 107.4 |
| C4-O5-N6 | 107.0 |
| O5-N6-N7 | 108.4 |
| N6-N7-C3 | 109.8 |

### COc1csc(/C(=N\OC(=O)O)B(O)O)c1C(=O)Nc1nnno1

| bond | length (Å) |
| --- | --- |
| C1-O2 | 1.422 |
| O2-C3 | 1.357 |
| C3:C4 | 1.367 |
| C4:S5 | 1.710 |
| S5:C6 | 1.706 |
| C6-C7 | 1.471 |
| C7=N8 | 1.283 |
| N8-O9 | 1.413 |
| O9-C10 | 1.355 |
| C10=O11 | 1.191 |
| C10-O12 | 1.338 |
| C7-B13 | 1.590 |
| B13-O14 | 1.357 |
| B13-O15 | 1.350 |
| C6:C16 | 1.380 |
| C16-C17 | 1.479 |
| C17=O18 | 1.212 |
| C17-N19 | 1.385 |
| N19-C20 | 1.360 |
| C20:N21 | 1.308 |
| N21:N22 | 1.367 |
| N22:N23 | 1.244 |
| N23:O24 | 1.453 |
| C16:C3 | 1.432 |
| O24:C20 | 1.313 |
| C1-H25 | 1.084 |
| C1-H26 | 1.090 |
| C1-H27 | 1.090 |
| C4-H28 | 1.075 |
| O12-H29 | 0.963 |
| O14-H30 | 0.960 |
| O15-H31 | 0.961 |
| N19-H32 | 1.012 |

| angle | value (degrees) |
| --- | --- |
| C1-O2-C3 | 115.7 |
| O2-C3-C4 | 126.7 |
| O2-C3-C16 | 120.3 |
| C4-C3-C16 | 113.0 |
| C3-C4-S5 | 111.2 |
| C4-S5-C6 | 92.7 |
| S5-C6-C7 | 122.2 |
| S5-C6-C16 | 111.6 |
| C7-C6-C16 | 125.8 |
| C6-C7-N8 | 126.5 |
| C6-C7-B13 | 121.2 |
| N8-C7-B13 | 112.3 |
| C7-N8-O9 | 111.8 |
| N8-O9-C10 | 110.9 |

### COc1csc([C@@H](O)C2CC2)n1

| bond | length (Å) |
| --- | --- |
| C1-O2 | 1.424 |
| O2-C3 | 1.344 |
| C3:C4 | 1.367 |
| C4:S5 | 1.712 |
| S5:C6 | 1.712 |
| C6-C7 | 1.508 |
| C7-O8 | 1.411 |
| C7-C9 | 1.498 |
| C9-C10 | 1.498 |
| C10-C11 | 1.503 |
| C6:N12 | 1.308 |
| N12:C3 | 1.365 |
| C11-C9 | 1.506 |
| C1-H13 | 1.088 |
| C1-H14 | 1.084 |
| C1-H15 | 1.088 |
| C4-H16 | 1.075 |
| C7-H17 | 1.100 |
| O8-H18 | 0.964 |
| C9-H19 | 1.081 |
| C10-H20 | 1.078 |
| C10-H21 | 1.080 |
| C11-H22 | 1.079 |
| C11-H23 | 1.081 |

| angle | value (degrees) |
| --- | --- |
| C1-O2-C3 | 116.0 |
| O2-C3-C4 | 122.8 |
| O2-C3-N12 | 121.3 |
| C4-C3-N12 | 115.9 |
| C3-C4-S5 | 109.0 |
| C4-S5-C6 | 89.9 |
| S5-C6-C7 | 124.0 |
| S5-C6-N12 | 114.7 |
| C7-C6-N12 | 121.2 |
| C6-C7-O8 | 109.5 |
| C6-C7-C9 | 112.4 |
| O8-C7-C9 | 110.0 |
| C7-C9-C10 | 118.5 |
| C7-C9-C11 | 118.2 |

### COc1csc(CC(=O)c2cccc3ccncc23)c1

| bond | length (Å) |
| --- | --- |
| C1-O2 | 1.416 |
| O2-C3 | 1.353 |
| C3:C4 | 1.368 |
| C4:S5 | 1.719 |
| S5:C6 | 1.722 |
| C6-C7 | 1.497 |
| C7-C8 | 1.524 |
| C8=O9 | 1.212 |
| C8-C10 | 1.497 |
| C10:C11 | 1.376 |
| C11:C12 | 1.411 |
| C12:C13 | 1.369 |
| C13:C14 | 1.416 |
| C14:C15 | 1.414 |
| C15:C16 | 1.367 |
| C16:N17 | 1.359 |
| N17:C18 | 1.314 |
| C18:C19 | 1.424 |
| C6:C20 | 1.363 |
| C20:C3 | 1.425 |
| C19:C10 | 1.428 |
| C19:C14 | 1.414 |
| C1-H21 | 1.092 |
| C1-H22 | 1.092 |
| C1-H23 | 1.084 |
| C4-H24 | 1.075 |
| C7-H25 | 1.089 |
| C7-H26 | 1.090 |
| C11-H27 | 1.081 |
| C12-H28 | 1.081 |
| C13-H29 | 1.082 |
| C15-H30 | 1.081 |
| C16-H31 | 1.081 |
| C18-H32 | 1.080 |
| C20-H33 | 1.080 |

| angle | value (degrees) |
| --- | --- |
| C1-O2-C3 | 114.8 |
| O2-C3-C4 | 127.8 |
| O2-C3-C20 | 119.2 |
| C4-C3-C20 | 113.1 |
| C3-C4-S5 | 110.8 |
| C4-S5-C6 | 92.3 |
| S5-C6-C7 | 120.4 |
| S5-C6-C20 | 111.3 |
| C7-C6-C20 | 128.2 |
| C6-C7-C8 | 110.8 |
| C7-C8-O9 | 120.6 |
| C7-C8-C10 | 117.7 |
| O9-C8-C10 | 121.7 |
| C8-C10-C11 | 119.3 |

### COc1csc(NS(=O)(=O)c2cnnnc2)n1

| bond | length (Å) |
| --- | --- |
| C1-O2 | 1.426 |
| O2-C3 | 1.340 |
| C3:C4 | 1.366 |
| C4:S5 | 1.715 |
| S5:C6 | 1.714 |
| C6-N7 | 1.403 |
| N7-S8 | 1.644 |
| S8=O9 | 1.420 |
| S8=O10 | 1.420 |
| S8-C11 | 1.763 |
| C11:C12 | 1.382 |
| C12:N13 | 1.335 |
| N13:N14 | 1.324 |
| N14:N15 | 1.322 |
| N15:C16 | 1.336 |
| C6:N17 | 1.303 |
| N17:C3 | 1.368 |
| C16:C11 | 1.382 |
| C1-H18 | 1.088 |
| C1-H19 | 1.088 |
| C1-H20 | 1.084 |
| C4-H21 | 1.075 |
| N7-H22 | 1.012 |
| C12-H23 | 1.081 |
| C16-H24 | 1.081 |

| angle | value (degrees) |
| --- | --- |
| C1-O2-C3 | 116.1 |
| O2-C3-C4 | 122.9 |
| O2-C3-N17 | 121.1 |
| C4-C3-N17 | 116.1 |
| C3-C4-S5 | 109.5 |
| C4-S5-C6 | 88.9 |
| S5-C6-N7 | 123.1 |
| S5-C6-N17 | 116.1 |
| N7-C6-N17 | 120.7 |
| C6-N7-S8 | 121.4 |
| N7-S8-O9 | 105.5 |
| N7-S8-O10 | 107.0 |
| N7-S8-C11 | 104.5 |
| O9-S8-O10 | 123.6 |